Electron affinities of radicals (calculated, gas phase, 298.15 K, ±0.5 kcal/mol)

radical: anion; electron affinity (kcal/mol)
CCc1csc([O])n1: CCc1csc([O-])n1; 59.5
[CH2]C(=O)Oc1nc(CC)cs1: [CH2-]C(=O)Oc1nc(CC)cs1; 60.3
CCc1csc([S])n1: CCc1csc([S-])n1; 62.0